Conformers of Cc1ccc(C=C=CCCCl)cc1, calculated (gas phase, atoms numbered as in the SMILES, hydrogens last, machine-learned potential, ±0.4 kJ/mol)

conformer: shape, energy above the lowest (kJ/mol)
1: C4-C5-C6-C7 -3°; C7-C8-C9-C10 -123°; C8-C9-C10-Cl11 65°, 0.00
2: C4-C5-C6-C7 -179°; C7-C8-C9-C10 -114°; C8-C9-C10-Cl11 -63°, 0.87
3: C4-C5-C6-C7 5°; C7-C8-C9-C10 -109°; C8-C9-C10-Cl11 -62°, 1.05
4: C4-C5-C6-C7 2°; C7-C8-C9-C10 -110°; C8-C9-C10-Cl11 -177°, 1.29
5: C4-C5-C6-C7 0°; C7-C8-C9-C10 -108°; C8-C9-C10-Cl11 -176°, 1.40